## Conformers of Cc1nn(C#N)nc1O[C@H](C)S, computed (isolated molecules, atoms numbered as in the SMILES, hydrogens last, ±0.4 kJ/mol)

| conformer | shape | relative energy (kJ/mol) |
| --- | --- | --- |
| 1 | N7-C8-O9-C10 4°; C8-O9-C10-C11 -167°; O9-C10-S12-H20 -78° | 0.0 |
| 2 | N7-C8-O9-C10 9°; C8-O9-C10-C11 -164°; O9-C10-S12-H20 81° | 3.7 |
| 3 | N7-C8-O9-C10 1°; C8-O9-C10-C11 -82°; O9-C10-S12-H20 -71° | 9.3 |
| 4 | N7-C8-O9-C10 -4°; C8-O9-C10-C11 67°; O9-C10-S12-H20 83° | 9.5 |
| 5 | N7-C8-O9-C10 3°; C8-O9-C10-C11 -83°; O9-C10-S12-H20 78° | 9.6 |